Computed positions (Å), a relaxed molecule. Atoms in the order of the SMILES, hydrogens last

CN(C)CN(C)[N+](=O)[O-]

{"atoms": ["C", "N", "C", "C", "N", "C", "N", "O", "O", "H", "H", "H", "H", "H", "H", "H", "H", "H", "H", "H"],
 "positions": [[-1.041, 1.626, -0.486], [-0.963, 0.282, -1.025], [-1.99, -0.576, -0.457], [0.351, -0.275, -0.935], [0.896, -0.412, 0.434], [1.919, 0.501, 0.912], [0.963, -1.676, 0.958], [0.239, -2.532, 0.467], [1.725, -1.842, 1.901], [-2.028, 2.036, -0.692], [-0.3, 2.262, -0.972], [-0.878, 1.659, 0.6], [-1.891, -0.686, 0.631], [-1.932, -1.565, -0.904], [-2.965, -0.145, -0.674], [0.353, -1.263, -1.385], [1.043, 0.377, -1.466], [1.736, 1.457, 0.432], [1.843, 0.619, 1.989], [2.923, 0.15, 0.669]]}

Double bond: N7=O8